# Calculated bond dissociation enthalpies (isolated molecules, 298.15 K, machine-learned potential, ±2 kJ/mol)

## C=CC1CCCC(N)N1

| bond | radicals formed | bond dissociation enthalpy (kJ/mol) |
| --- | --- | --- |
| C-C | vinyl radical ([CH]=C) + NC1CCC[CH]N1 | 392.7 |
| C-N | C=CC1CCC[CH]N1 + amino radical ([NH2]) | 347.4 |
| C-H | [CH]=CC1CCCC(N)N1 + hydrogen atom ([H]) | 466.6 |
| C-H | C=[C]C1CCCC(N)N1 + hydrogen atom ([H]) | 456.8 |
| C-H | C=C[C]1CCCC(N)N1 + hydrogen atom ([H]) | 325.7 |
| C-H | C=CC1[CH]CCC(N)N1 + hydrogen atom ([H]) | 421.7 |
| C-H | C=CC1C[CH]CC(N)N1 + hydrogen atom ([H]) | 413.2 |
| C-H | C=CC1CC[CH]C(N)N1 + hydrogen atom ([H]) | 423.1 |
| C-H | C=CC1CCC[C](N)N1 + hydrogen atom ([H]) | 380.1 |
| N-H | C=CC1CCCC([NH])N1 + hydrogen atom ([H]) | 425.0 |
| N-H | C=CC1CCCC(N)[N]1 + hydrogen atom ([H]) | 399.8 |

## Cc1cnccc1C1CC1

| bond | radicals formed | bond dissociation enthalpy (kJ/mol) |
| --- | --- | --- |
| C-C | methyl radical ([CH3]) + [c]1cnccc1C1CC1 | 429.1 |
| C-C | Cc1[c]ccnc1 + [CH]1CC1 | 468.0 |
| C-H | [CH2]c1cnccc1C1CC1 + hydrogen atom ([H]) | 376.2 |
| C-H | Cc1[c]nccc1C1CC1 + hydrogen atom ([H]) | 448.2 |
| C-H | Cc1cn[c]cc1C1CC1 + hydrogen atom ([H]) | 449.1 |
| C-H | Cc1cnc[c]c1C1CC1 + hydrogen atom ([H]) | 468.8 |
| C-H | Cc1cnccc1[C]1CC1 + hydrogen atom ([H]) | 407.8 |
| C-H | Cc1cnccc1C1[CH]C1 + hydrogen atom ([H]) | 453.0 |

## C#CCCN(C=O)CC=C

| bond | radicals formed | bond dissociation enthalpy (kJ/mol) |
| --- | --- | --- |
| C-C | [C]#C + [CH2]CN(C=O)CC=C | 528.5 |
| C-C | C#C[CH2] + [CH2]N(C=O)CC=C | 304.0 |
| C-N | C#CC[CH2] + C=CC[N]C=O | 400.2 |
| C-N | C#CCC[N]CC=C + formyl radical ([CH]=O) | 399.1 |
| C-N | C#CCC[N]C=O + allyl radical ([CH2]C=C) | 333.9 |
| C-C | C#CCCN([CH2])C=O + vinyl radical ([CH]=C) | 394.6 |
| C-H | [C]#CCCN(C=O)CC=C + hydrogen atom ([H]) | 556.9 |
| C-H | C#C[CH]CN(C=O)CC=C + hydrogen atom ([H]) | 382.9 |
| C-H | C#CC[CH]N(C=O)CC=C + hydrogen atom ([H]) | 402.9 |
| C-H | C#CCCN([C]=O)CC=C + hydrogen atom ([H]) | 396.4 |
| C-H | C#CCCN([CH]C=C)C=O + hydrogen atom ([H]) | 352.2 |
| C-H | C#CCCN(C=O)C[C]=C + hydrogen atom ([H]) | 456.5 |
| C-H | [CH]=CCN(C=O)CCC#C + hydrogen atom ([H]) | 467.3 |